## Bond dissociation enthalpies of C#CC(N)C(=O)NCF, computed (gas phase, 298.15 K, from a machine-learned potential, ±2 kJ/mol)

bond  radicals formed                           bond dissociation enthalpy (kJ/mol)
C-C   [C]#C + N[CH]C(=O)NCF                     434
C-N   C#C[CH]C(=O)NCF + amino radical ([NH2])   295
C-C   C#C[CH]N + O=[C]NCF                       292
C-N   C#CC(N)[C]=O + [NH]CF                     409
C-N   C#CC(N)C([NH])=O + [CH2]F                 428
C-F   C#CC(N)C(=O)N[CH2] + fluorine atom ([F])  455
C-H   [C]#CC(N)C(=O)NCF + hydrogen atom ([H])   559
C-H   C#C[C](N)C(=O)NCF + hydrogen atom ([H])   297
N-H   C#CC([NH])C(=O)NCF + hydrogen atom ([H])  425
N-H   C#CC(N)C(=O)[N]CF + hydrogen atom ([H])   462
C-H   C#CC(N)C(=O)N[CH]F + hydrogen atom ([H])  412